**Computed vibrations (gas phase, harmonic)**

C(=N/[C@]12CCCCC[C@@H]1CSCC2)/c1cccc2cn[nH]c12, C18H23N3S:

Frequencies (harmonic, cm-1): 12, 39, 65, 77, 94, 122, 142, 172, 184, 215, 220, 258, 270, 283, 302, 327, 338, 349, 374, 409, 419, 431, 454, 468, 484, 502, 534, 560, 585, 590, 630, 649, 670, 679, 702, 757, 766, 775, 795, 807, 836, 841, 858, 866, 872, 883, 902, 906, 936, 941, 950, 967, 978, 984, 996, 1037, 1046, 1059, 1074, 1078, 1092, 1109, 1112, 1121, 1138, 1145, 1171, 1181, 1194, 1232, 1234, 1238, 1252, 1258, 1275, 1282, 1291, 1304, 1322, 1332, 1344, 1346, 1356, 1364, 1376, 1382, 1386, 1389, 1398, 1405, 1406, 1419, 1460, 1463, 1470, 1482, 1489, 1494, 1496, 1499, 1503, 1512, 1544, 1637, 1652, 1692, 3013, 3015, 3026, 3028, 3031, 3033, 3038, 3046, 3050, 3057, 3062, 3066, 3071, 3076, 3087, 3089, 3105, 3110, 3188, 3200, 3210, 3255, 3683
Zero-point energy: 242.0 kcal/mol
Entropy at 298.15 K (vibrations below 60 cm^-1 counted as 60): 576.9 J/(mol K)
Rotational constants (GHz): 0.463, 0.185, 0.148

CN(C)c1cc2cccc(N)c2[nH]1, C10H13N3:

Frequencies (harmonic, cm-1): 42, 88, 153, 180, 192, 212, 217, 243, 274, 286, 293, 357, 414, 437, 486, 551, 560, 582, 587, 615, 695, 738, 744, 750, 776, 815, 871, 886, 939, 960, 1022, 1039, 1077, 1080, 1124, 1148, 1166, 1183, 1193, 1212, 1250, 1282, 1315, 1354, 1380, 1398, 1447, 1456, 1474, 1491, 1493, 1502, 1510, 1519, 1543, 1616, 1635, 1666, 1681, 2976, 2983, 3093, 3096, 3138, 3142, 3169, 3186, 3202, 3263, 3517, 3614, 3695
Zero-point energy: 137.6 kcal/mol
Entropy at 298.15 K (vibrations below 60 cm^-1 counted as 60): 448.2 J/(mol K)
Rotational constants (GHz): 1.734, 0.525, 0.415

C/N=C(\CCO)C[C@H]1CO1, C7H13NO2:

Frequencies (harmonic, cm-1): 64, 78, 116, 127, 150, 180, 225, 278, 305, 356, 397, 417, 496, 572, 585, 670, 748, 810, 851, 880, 912, 956, 994, 1009, 1056, 1088, 1102, 1106, 1113, 1154, 1168, 1182, 1188, 1237, 1244, 1281, 1310, 1360, 1376, 1410, 1433, 1445, 1452, 1479, 1482, 1504, 1513, 1525, 1527, 1715, 3020, 3024, 3035, 3048, 3095, 3096, 3096, 3126, 3127, 3132, 3136, 3235, 3731
Zero-point energy: 125.1 kcal/mol
Entropy at 298.15 K (vibrations below 60 cm^-1 counted as 60): 425.4 J/(mol K)
Rotational constants (GHz): 1.562, 1.193, 0.955

N[C@H]1CCC[C@@H](S(N)(=O)=O)[C@H]1C(=O)COC(F)(F)F, C9H15F3N2O4S:

Frequencies (harmonic, cm-1): 27, 39, 45, 66, 71, 94, 133, 151, 174, 183, 216, 230, 244, 266, 274, 282, 311, 320, 346, 385, 414, 444, 448, 464, 476, 496, 514, 528, 576, 616, 628, 635, 647, 686, 741, 782, 818, 866, 869, 877, 893, 905, 925, 951, 985, 1009, 1055, 1065, 1087, 1099, 1113, 1126, 1132, 1146, 1170, 1178, 1194, 1219, 1246, 1258, 1274, 1304, 1309, 1319, 1335, 1342, 1351, 1368, 1387, 1392, 1394, 1407, 1425, 1444, 1492, 1493, 1497, 1507, 1605, 1659, 1780, 2960, 3028, 3037, 3044, 3055, 3056, 3075, 3086, 3094, 3120, 3135, 3499, 3520, 3584, 3643
Zero-point energy: 166.1 kcal/mol
Entropy at 298.15 K (vibrations below 60 cm^-1 counted as 60): 581.8 J/(mol K)
Rotational constants (GHz): 0.539, 0.231, 0.190

O=C(/C=C\[N+](=O)[O-])OCCc1ccccc1, C11H11NO4:

Frequencies (harmonic, cm-1): 19, 31, 37, 38, 75, 91, 116, 160, 202, 270, 298, 330, 352, 368, 411, 474, 508, 553, 585, 629, 650, 681, 712, 718, 764, 783, 820, 838, 854, 862, 895, 928, 963, 978, 989, 1006, 1019, 1028, 1050, 1051, 1077, 1113, 1173, 1191, 1199, 1232, 1247, 1275, 1328, 1330, 1341, 1365, 1376, 1400, 1423, 1488, 1492, 1505, 1534, 1595, 1633, 1655, 1704, 1797, 3065, 3085, 3116, 3151, 3169, 3170, 3186, 3196, 3197, 3208, 3262
Zero-point energy: 130.7 kcal/mol
Entropy at 298.15 K (vibrations below 60 cm^-1 counted as 60): 512.9 J/(mol K)
Rotational constants (GHz): 1.333, 0.221, 0.206

N#C[C@H]1CCN(C=O)C(=O)C1, C7H8N2O2:

Frequencies (harmonic, cm-1): 46, 92, 127, 155, 181, 247, 288, 328, 344, 439, 453, 497, 535, 611, 638, 655, 795, 830, 924, 947, 1009, 1032, 1049, 1091, 1122, 1142, 1193, 1247, 1282, 1298, 1314, 1329, 1338, 1374, 1401, 1409, 1442, 1470, 1499, 1529, 1756, 1777, 2296, 3044, 3047, 3058, 3064, 3109, 3119, 3128, 3134
Zero-point energy: 93.3 kcal/mol
Entropy at 298.15 K (vibrations below 60 cm^-1 counted as 60): 411.4 J/(mol K)
Rotational constants (GHz): 2.458, 0.690, 0.551